Conformers of C=C[C@@H](C[C@H](C=C)[N+](=O)[O-])C(C)=O (calculated, gas phase, atoms numbered as in the SMILES, hydrogens last, ±0.004 eV)

conformer  shape                                                                                       energy above the lowest (eV)
1          C1-C2-C3-C4 123°; C2-C3-C4-C5 177°; C3-C4-C5-C6 173°; C4-C5-C6-C7 119°; C4-C5-N8-O9 75°     0.000
2          C1-C2-C3-C4 -11°; C2-C3-C4-C5 -179°; C3-C4-C5-C6 173°; C4-C5-C6-C7 118°; C4-C5-N8-O9 75°    0.058
3          C1-C2-C3-C4 126°; C2-C3-C4-C5 -64°; C3-C4-C5-C6 -66°; C4-C5-C6-C7 122°; C4-C5-N8-O9 68°     0.094
4          C1-C2-C3-C4 -103°; C2-C3-C4-C5 -177°; C3-C4-C5-C6 174°; C4-C5-C6-C7 12°; C4-C5-N8-O9 -102°  0.104
5          C1-C2-C3-C4 123°; C2-C3-C4-C5 -75°; C3-C4-C5-C6 -175°; C4-C5-C6-C7 124°; C4-C5-N8-O9 -127°  0.117